**Conformers of Cc1ccc(/C=C\CCO)cc1 (computed, gas phase, atoms numbered as in the SMILES, hydrogens last, from a machine-learned potential, ±0.4 kJ/mol)**

conformer: shape | energy above the lowest (kJ/mol)
- 1: C4-C5-C6-C7 -142°; C6-C7-C8-C9 -111°; C7-C8-C9-O10 62°; C8-C9-O10-H24 -57° | 0.00
- 2: C4-C5-C6-C7 -138°; C6-C7-C8-C9 -117°; C7-C8-C9-O10 68°; C8-C9-O10-H24 -176° | 6.08
- 3: C4-C5-C6-C7 -143°; C6-C7-C8-C9 139°; C7-C8-C9-O10 64°; C8-C9-O10-H24 -176° | 6.50
- 4: C4-C5-C6-C7 -38°; C6-C7-C8-C9 -141°; C7-C8-C9-O10 59°; C8-C9-O10-H24 53° | 7.90
- 5: C4-C5-C6-C7 -140°; C6-C7-C8-C9 128°; C7-C8-C9-O10 64°; C8-C9-O10-H24 -75° | 8.75